Conformers, computed (gas phase, atoms numbered as in the SMILES, hydrogens last, ±0.1 kcal/mol)

CON1CC[C@H](S(C)(=O)=O)C1

conformer	shape	energy above the lowest (kcal/mol)
1	C1-O2-N3-C4 131°; C5-C6-S7-C8 70°	0.00
2	C1-O2-N3-C4 119°; C5-C6-S7-C8 -178°	0.24
3	C1-O2-N3-C4 124°; C5-C6-S7-C8 -64°	1.28
4	C1-O2-N3-C4 -123°; C5-C6-S7-C8 -175°	1.66
5	C1-O2-N3-C4 127°; C5-C6-S7-C8 -56°	1.92

CC(=O)N/C=C(\O)COc1ccccc1

conformer	shape	energy above the lowest (kcal/mol)
1	C1-C2-N4-C5 178°; C2-N4-C5-C6 31°; C5-C6-O7-H21 -25°; C5-C6-C8-O9 -15°; C6-C8-O9-C10 -78°; hydrogen bond O7-H···O3 1.65 Å	0.00
2	C1-C2-N4-C5 -175°; C2-N4-C5-C6 -30°; C5-C6-O7-H21 24°; C5-C6-C8-O9 -3°; C6-C8-O9-C10 -82°; hydrogen bond O7-H···O3 1.65 Å	0.39
3	C1-C2-N4-C5 178°; C2-N4-C5-C6 31°; C5-C6-O7-H21 -26°; C5-C6-C8-O9 -7°; C6-C8-O9-C10 -179°; hydrogen bond O7-H···O3 1.65 Å	0.55
4	C1-C2-N4-C5 -180°; C2-N4-C5-C6 -1°; C5-C6-O7-H21 0°; C5-C6-C8-O9 -11°; C6-C8-O9-C10 -79°; hydrogen bond O7-H···O3 1.64 Å	0.62
5	C1-C2-N4-C5 175°; C2-N4-C5-C6 35°; C5-C6-O7-H21 -28°; C5-C6-C8-O9 -5°; C6-C8-O9-C10 178°; hydrogen bond O7-H···O3 1.67 Å	0.96